## Computed bond strengths (gas phase, 298.15 K, machine-learned potential, ±0.6 kcal/mol)

### CS(=O)C1CCC(C(N)=O)CC1

| bond | radicals formed | bond dissociation enthalpy (kcal/mol) |
| --- | --- | --- |
| C-S | [CH3] (methyl radical) + NC(=O)C1CCC([S]=O)CC1 | 53.8 |
| C-S | C[S]=O + NC(=O)C1CC[CH]CC1 | 54.2 |
| C-C | CS(=O)C1CC[CH]CC1 + N[C]=O | 86.9 |
| C-N | CS(=O)C1CCC([C]=O)CC1 + [NH2] (amino radical) | 98.9 |
| C-H | [CH2]S(=O)C1CCC(C(N)=O)CC1 + [H] (hydrogen atom) | 100.2 |
| C-H | CS(=O)[C]1CCC(C(N)=O)CC1 + [H] (hydrogen atom) | 96.6 |
| C-H | CS(=O)C1[CH]CC(C(N)=O)CC1 + [H] (hydrogen atom) | 98.9 |
| C-H | CS(=O)C1C[CH]C(C(N)=O)CC1 + [H] (hydrogen atom) | 98.5 |
| C-H | CS(=O)C1CC[C](C(N)=O)CC1 + [H] (hydrogen atom) | 92.9 |
| N-H | CS(=O)C1CCC(C([NH])=O)CC1 + [H] (hydrogen atom) | 112.2 |

### O=S(=O)(CCc1ccccc1)NCCl

| bond | radicals formed | bond dissociation enthalpy (kcal/mol) |
| --- | --- | --- |
| C-S | O=[S](=O)NCCl + [CH2]Cc1ccccc1 | 78.9 |
| C-C | [CH2]S(=O)(=O)NCCl + [CH2]c1ccccc1 (benzyl radical) | 82.7 |
| C-C | [CH2]CS(=O)(=O)NCCl + [c]1ccccc1 (phenyl radical) | 104.2 |
| N-S | O=[S](=O)CCc1ccccc1 + [NH]CCl | 76.7 |
| C-N | [NH]S(=O)(=O)CCc1ccccc1 + [CH2]Cl | 90.4 |
| C-Cl | [CH2]NS(=O)(=O)CCc1ccccc1 + [Cl] (chlorine atom) | 81.0 |
| C-H | O=S(=O)([CH]Cc1ccccc1)NCCl + [H] (hydrogen atom) | 100.1 |
| C-H | O=S(=O)(C[CH]c1ccccc1)NCCl + [H] (hydrogen atom) | 91.8 |
| C-H | O=S(=O)(CCc1[c]cccc1)NCCl + [H] (hydrogen atom) | 113.8 |
| C-H | O=S(=O)(CCc1c[c]ccc1)NCCl + [H] (hydrogen atom) | 112.9 |
| C-H | O=S(=O)(CCc1cc[c]cc1)NCCl + [H] (hydrogen atom) | 113.1 |
| N-H | O=S(=O)(CCc1ccccc1)[N]CCl + [H] (hydrogen atom) | 106.7 |
| C-H | O=S(=O)(CCc1ccccc1)N[CH]Cl + [H] (hydrogen atom) | 96.7 |

### CSC=NO

| bond | radicals formed | bond dissociation enthalpy (kcal/mol) |
| --- | --- | --- |
| C-S | [CH3] (methyl radical) + ON=C[S] | 69.2 |
| C-S | C[S] + [CH]=NO | 81.6 |
| N-O | CSC=[N] + [OH] (hydroxyl radical) | 60.1 |
| C-H | [CH2]SC=NO + [H] (hydrogen atom) | 94.8 |
| C-H | CS[C]=NO + [H] (hydrogen atom) | 103.1 |
| O-H | CSC=N[O] + [H] (hydrogen atom) | 85.6 |

### CCOc1c(CCc2cnoc2Cl)nnc(C=NO)c1CCO

| bond | radicals formed | bond dissociation enthalpy (kcal/mol) |
| --- | --- | --- |
| C-C | [CH3] (methyl radical) + [CH2]Oc1c(CCc2cnoc2Cl)nnc(C=NO)c1CCO | 88.6 |
| C-O | [CH2]C (ethyl radical) + [O]c1c(CCc2cnoc2Cl)nnc(C=NO)c1CCO | 67.8 |
| C-O | CC[O] + OCCc1[c]c(CCc2cnoc2Cl)nnc1C=NO | 98.8 |
| C-C | CCOc1[c]nnc(C=NO)c1CCO + [CH2]Cc1cnoc1Cl | 99.4 |
| C-C | [CH2]c1nnc(C=NO)c(CCO)c1OCC + [CH2]c1cnoc1Cl | 70.1 |
| C-C | [CH2]Cc1nnc(C=NO)c(CCO)c1OCC + Clc1[c]cno1 | 115.3 |
| C-Cl | CCOc1c(CCc2[c]onc2)nnc(C=NO)c1CCO + [Cl] (chlorine atom) | 100.7 |
| C-C | CCOc1c(CCO)[c]nnc1CCc1cnoc1Cl + [CH]=NO | 107.9 |
| N-O | CCOc1c(CCc2cnoc2Cl)nnc(C=[N])c1CCO + [OH] (hydroxyl radical) | 61.7 |
| C-C | CCOc1[c]c(C=NO)nnc1CCc1cnoc1Cl + [CH2]CO | 99.1 |
| C-C | [CH2]c1c(C=NO)nnc(CCc2cnoc2Cl)c1OCC + [CH2]O | 75.1 |
| C-O | [CH2]Cc1c(C=NO)nnc(CCc2cnoc2Cl)c1OCC + [OH] (hydroxyl radical) | 95.0 |
| C-H | [CH2]COc1c(CCc2cnoc2Cl)nnc(C=NO)c1CCO + [H] (hydrogen atom) | 102.9 |
| C-H | C[CH]Oc1c(CCc2cnoc2Cl)nnc(C=NO)c1CCO + [H] (hydrogen atom) | 94.7 |
| C-H | CCOc1c([CH]Cc2cnoc2Cl)nnc(C=NO)c1CCO + [H] (hydrogen atom) | 89.0 |
| C-H | CCOc1c(C[CH]c2cnoc2Cl)nnc(C=NO)c1CCO + [H] (hydrogen atom) | 91.7 |
| C-H | CCOc1c(CCc2[c]noc2Cl)nnc(C=NO)c1CCO + [H] (hydrogen atom) | 117.3 |
| C-H | CCOc1c(CCc2cnoc2Cl)nnc([C]=NO)c1CCO + [H] (hydrogen atom) | 105.3 |
| O-H | CCOc1c(CCc2cnoc2Cl)nnc(C=N[O])c1CCO + [H] (hydrogen atom) | 85.3 |
| C-H | CCOc1c(CCc2cnoc2Cl)nnc(C=NO)c1[CH]CO + [H] (hydrogen atom) | 91.9 |
| C-H | CCOc1c(CCc2cnoc2Cl)nnc(C=NO)c1C[CH]O + [H] (hydrogen atom) | 92.8 |
| O-H | CCOc1c(CCc2cnoc2Cl)nnc(C=NO)c1CC[O] + [H] (hydrogen atom) | 107.4 |

### N#Cc1ccc2ccc(CN)cc2n1

| bond | radicals formed | bond dissociation enthalpy (kcal/mol) |
| --- | --- | --- |
| C-C | [C]#N + NCc1ccc2cc[c]nc2c1 | 125.3 |
| C-C | N#Cc1ccc2cc[c]cc2n1 + [CH2]N | 96.6 |
| C-N | [CH2]c1ccc2ccc(C#N)nc2c1 + [NH2] (amino radical) | 73.0 |
| C-H | N#Cc1[c]cc2ccc(CN)cc2n1 + [H] (hydrogen atom) | 114.7 |
| C-H | N#Cc1c[c]c2ccc(CN)cc2n1 + [H] (hydrogen atom) | 113.1 |
| C-H | N#Cc1ccc2[c]cc(CN)cc2n1 + [H] (hydrogen atom) | 113.0 |
| C-H | N#Cc1ccc2c[c]c(CN)cc2n1 + [H] (hydrogen atom) | 113.4 |
| C-H | N#Cc1ccc2ccc([CH]N)cc2n1 + [H] (hydrogen atom) | 77.6 |
| N-H | N#Cc1ccc2ccc(C[NH])cc2n1 + [H] (hydrogen atom) | 100.4 |
| C-H | N#Cc1ccc2ccc(CN)[c]c2n1 + [H] (hydrogen atom) | 115.3 |

### C#CC1CCN(C(=O)OC)CC1

| bond | radicals formed | bond dissociation enthalpy (kcal/mol) |
| --- | --- | --- |
| C-C | [C]#C + COC(=O)N1CC[CH]CC1 | 124.1 |
| C-N | C#CC1CC[N]CC1 + CO[C]=O | 97.4 |
| C-O | C#CC1CCN([C]=O)CC1 + C[O] (methoxy radical) | 97.6 |
| C-O | C#CC1CCN(C([O])=O)CC1 + [CH3] (methyl radical) | 84.9 |
| C-H | [C]#CC1CCN(C(=O)OC)CC1 + [H] (hydrogen atom) | 132.9 |
| C-H | C#C[C]1CCN(C(=O)OC)CC1 + [H] (hydrogen atom) | 87.2 |
| C-H | C#CC1[CH]CN(C(=O)OC)CC1 + [H] (hydrogen atom) | 101.8 |
| C-H | C#CC1C[CH]N(C(=O)OC)CC1 + [H] (hydrogen atom) | 93.3 |
| C-H | C#CC1CCN(C(=O)O[CH2])CC1 + [H] (hydrogen atom) | 99.1 |